**Calculated electron affinities of radicals (gas phase, 298.15 K, ±2 kJ/mol)**

radical	anion	electron affinity (kJ/mol)
[O]Cc1ccc(C(=O)O)cn1	O=C(O)c1ccc(C[O-])nc1	237
[O]C(=O)c1ccc(CO)nc1	O=C([O-])c1ccc(CO)nc1	386